Geometry, computed (isolated molecules, Å, at the energy minimum)

42
C13H23NO5
H -4.410 -0.455 0.607
C -1.588 1.617 -3.030
C 1.374 0.724 1.253
H -0.985 2.435 -2.633
H 0.557 -0.209 -2.922
C -3.448 0.047 0.565
H 1.995 -2.670 3.948
C -0.722 1.139 -0.203
H 3.636 -1.555 -1.939
O 1.671 -1.106 2.720
C 2.996 -1.190 -1.138
H -0.763 2.162 -0.570
H 3.301 -0.169 -0.908
C -0.758 -1.157 -0.756
H -1.192 -1.565 0.158
H 0.233 2.395 2.040
N 0.647 -0.819 -0.532
H -1.425 1.549 -4.101
C 1.140 -2.101 3.602
H -3.585 1.083 0.881
H 2.423 0.454 1.150
H 1.677 2.857 1.131
H -2.740 -0.409 1.254
H 0.624 -1.632 4.435
H -1.174 1.115 0.785
O -0.424 -0.364 2.449
C 1.269 2.131 1.835
H 3.124 -1.811 -0.255
H 0.444 -2.741 3.066
H 1.830 2.210 2.764
C 1.555 -1.213 -1.597
O -1.186 0.366 -2.491
O 1.491 -0.397 -2.755
C -1.461 0.157 -1.117
H 1.273 -2.239 -1.852
C 0.755 -0.290 2.186
H -2.644 1.803 -2.842
H -0.871 -1.887 -1.556
C -2.967 0.047 -0.865
O -3.741 -0.051 -1.790
H 1.347 1.139 -0.846
C 0.722 0.598 -0.132
SMILES: COC(=O)[C@H](C)[C@@H]1C[C@](OC)(C(C)=O)CN1[C@H](C)O

48
C15H24N4O4S
H 5.534 -0.854 0.974
H -1.909 0.494 2.543
C 2.585 2.511 -1.601
H -1.745 1.148 -0.978
C -0.351 0.100 -2.988
H -2.652 -0.957 -0.859
H -2.591 -2.209 5.201
H 2.354 0.367 -1.620
H -0.692 -1.685 -4.277
C -2.256 -0.532 2.426
C -0.730 -0.618 -4.151
H -2.853 -2.982 3.629
H -1.175 -2.291 1.737
H -1.502 0.185 -6.080
O 2.847 1.630 1.339
H -1.250 1.036 0.700
S 0.560 -0.697 2.078
H 1.722 -1.137 0.060
C 0.081 0.084 -0.617
N -2.152 -0.715 -0.017
H -3.795 0.129 1.084
O 0.139 -0.551 -1.889
C -3.048 -0.673 1.131
H 2.354 3.338 -0.932
C 0.669 -0.994 0.299
N -3.069 -0.900 3.600
C -1.340 0.472 -0.224
H -1.270 2.409 -4.959
H 3.655 2.511 -1.808
O 3.977 0.110 0.128
C -1.141 0.310 -5.075
H 5.322 0.829 1.539
C 2.177 1.206 -0.947
H -2.985 -0.170 4.293
H 0.158 -1.926 0.079
C -0.534 1.444 -3.230
H -0.543 -1.415 4.435
C -2.428 -2.111 4.131
H -3.590 -1.620 1.168
H 4.222 -0.436 2.114
N -1.006 -2.063 3.804
H 2.047 2.637 -2.538
N -1.024 1.547 -4.513
O 0.799 1.296 -0.623
C 4.818 -0.096 1.271
C -1.027 -1.486 2.458
H -0.370 2.306 -2.614
C 3.007 1.021 0.316
SMILES: COC(=O)[C@H](C)O[C@]1(Oc2cc[nH]c2)CNC[C@H]2NCN[C@@H]2SC1